**Bond dissociation enthalpies, computed (gas phase, 298.15 K, some bonds left out, machine-learned potential, ±2 kJ/mol)**

OC(S)Oc1nnns1:

bond	radicals formed	bond dissociation enthalpy (kJ/mol)
O-H	[O]C(S)Oc1nnns1 + hydrogen atom ([H])	437.0
C-O	hydroxyl radical ([OH]) + S[CH]Oc1nnns1	408.6
C-H	O[C](S)Oc1nnns1 + hydrogen atom ([H])	399.2
S-H	OC([S])Oc1nnns1 + hydrogen atom ([H])	370.9
C-S	O[CH]Oc1nnns1 + sulfanyl radical ([SH])	299.7
C-O	O[CH]S + [O]c1nnns1	292.2

CS(=O)(=O)COC=CCC#N:

bond	radicals formed	bond dissociation enthalpy (kJ/mol)
C-H	CS(=O)(=O)COC=[C]CC#N + hydrogen atom ([H])	476.0
C-H	CS(=O)(=O)CO[C]=CCC#N + hydrogen atom ([H])	459.4
C-C	[CH2]C=COCS(C)(=O)=O + [C]#N	440.7
C-H	[CH2]S(=O)(=O)COC=CCC#N + hydrogen atom ([H])	437.7
C-O	CS(=O)(=O)C[O] + [CH]=CCC#N	430.7
C-H	CS(=O)(=O)[CH]OC=CCC#N + hydrogen atom ([H])	412.3
C-C	[CH]=COCS(C)(=O)=O + [CH2]C#N	405.3
C-H	CS(=O)(=O)COC=C[CH]C#N + hydrogen atom ([H])	342.8
C-S	methyl radical ([CH3]) + N#CCC=COC[S](=O)=O	308.6
C-S	C[S](=O)=O + [CH2]OC=CCC#N	284.6
C-O	[CH2]S(C)(=O)=O + N#CCC=C[O]	269.9

CC#CC=CC=CC=O:

bond	radicals formed	bond dissociation enthalpy (kJ/mol)
C-C	[C]#CC + [CH]=CC=CC=O	585.7
C-C	methyl radical ([CH3]) + [C]#CC=CC=CC=O	516.1
C-C	[CH]=CC#CC + [CH]=CC=O	508.6
C-H	CC#CC=CC=[C]C=O + hydrogen atom ([H])	475.9
C-H	CC#CC=[C]C=CC=O + hydrogen atom ([H])	428.8
C-H	CC#C[C]=CC=CC=O + hydrogen atom ([H])	425.2
C-H	CC#CC=C[C]=CC=O + hydrogen atom ([H])	414.1
C-C	[CH]=CC=CC#CC + formyl radical ([CH]=O)	414.0
C-H	CC#CC=CC=C[C]=O + hydrogen atom ([H])	378.9
C-H	[CH2]C#CC=CC=CC=O + hydrogen atom ([H])	365.0